## Tautomeric equilibria (calculated, isolated molecules, 298.15 K, ±1.5 kJ/mol)

tautomer A: tautomer B, ΔH (A to B) (kJ/mol), ΔG (A to B) (kJ/mol), B at equilibrium (%)
- N=Cc1ccc(N)cc1: N=CC1C=CC(=N)C=C1, 125.0, 122.8, <1
- N=Cc1ccc(N)cc1: N=C1C=CC(=CN)C=C1, 72.0, 71.7, <1
- COC(=O)C(=O)CC=O: COC(=O)C(=O)C=CO, -19.2, -14.1, >99
- COC(=O)C(=O)CC=O: COC(=O)C(O)=CC=O, -19.9, -14.4, >99
- CCC=NCC(=O)O: CCC=NC=C(O)O, 65.2, 66.2, <1
- O=C(CF)OCS: OC(=CF)OCS, 120.3, 120.1, <1
- Oc1cc(O)[nH]n1: O=c1cc(O)[nH][nH]1, 11.9, 14.3, <1
- Oc1cc(O)[nH]n1: O=C1CC(O)=NN1, -21.4, -22.9, >99
- Oc1cc(O)[nH]n1: O=C1CC(=O)NN1, -29.7, -27.0, >99
- Oc1cc(O)[nH]n1: OC1=NN=C(O)C1, 31.4, 35.0, <1
- C=C(C)CC(=S)OC: C=C(C)C=C(S)OC, 52.4, 51.1, <1
- C#CCC(=O)CF: C#CCC(O)=CF, 32.0, 34.7, <1
- C#CCC(=O)CF: C#CC=C(O)CF, 6.6, 9.3, 2
- O=C(CF)C[N+](=O)[O-]: [O-][N+](O)=C=C(O)CF, 186.2, 183.3, <1
- O=C(CF)C[N+](=O)[O-]: [O-][N+](O)=CC(O)=CF, 58.7, 61.2, <1
- O=C(CF)C[N+](=O)[O-]: O=[N+]([O-])CC(O)=CF, 29.6, 29.8, <1
- O=C(CF)C[N+](=O)[O-]: O=[N+]([O-])C=C(O)CF, -5.1, -1.0, 60
- CNC(=O)OC: CN=C(O)OC, 79.7, 81.7, <1
- O=C(O)CO[N+](=O)[O-]: O=[N+]([O-])OC=C(O)O, 96.1, 93.4, <1
- CC(=O)NC(C)C#N: C=C(O)NC(C)C#N, 100.2, 104.9, <1
- CC(=O)NC(C)C#N: CC(O)=NC(C)C#N, 47.9, 50.8, <1
- CSc1ccc(O)nn1: CSc1ccc(=O)[nH]n1, -22.5, -22.8, >99